Enthalpies of homolysis (calculated, gas phase, 298.15 K, ±0.5 kcal/mol)

Fc1cccc(S)n1:

{"bond": "C-S", "radicals_formed": "Fc1ccc[c]n1 + [SH] (sulfanyl radical)", "enthalpy_of_homolysis_kcal_per_mol": 85.9}
{"bond": "S-H", "radicals_formed": "Fc1cccc([S])n1 + [H] (hydrogen atom)", "enthalpy_of_homolysis_kcal_per_mol": 86.1}
{"bond": "C-H", "radicals_formed": "Fc1c[c]cc(S)n1 + [H] (hydrogen atom)", "enthalpy_of_homolysis_kcal_per_mol": 113.0}
{"bond": "C-H", "radicals_formed": "Fc1cc[c]c(S)n1 + [H] (hydrogen atom)", "enthalpy_of_homolysis_kcal_per_mol": 115.2}
{"bond": "C-H", "radicals_formed": "Fc1[c]ccc(S)n1 + [H] (hydrogen atom)", "enthalpy_of_homolysis_kcal_per_mol": 116.0}
{"bond": "C-F", "radicals_formed": "[F] (fluorine atom) + Sc1ccc[c]n1", "enthalpy_of_homolysis_kcal_per_mol": 126.5}

N#Cc1cccc(Br)n1:

{"bond": "C-Br", "radicals_formed": "N#Cc1ccc[c]n1 + [Br] (bromine atom)", "enthalpy_of_homolysis_kcal_per_mol": 77.2}
{"bond": "C-H", "radicals_formed": "N#Cc1c[c]cc(Br)n1 + [H] (hydrogen atom)", "enthalpy_of_homolysis_kcal_per_mol": 113.3}
{"bond": "C-H", "radicals_formed": "N#Cc1cc[c]c(Br)n1 + [H] (hydrogen atom)", "enthalpy_of_homolysis_kcal_per_mol": 114.9}
{"bond": "C-H", "radicals_formed": "N#Cc1[c]ccc(Br)n1 + [H] (hydrogen atom)", "enthalpy_of_homolysis_kcal_per_mol": 115.5}
{"bond": "C-C", "radicals_formed": "[C]#N + Brc1ccc[c]n1", "enthalpy_of_homolysis_kcal_per_mol": 125.8}

N#Cc1cccc(C(N)=O)n1:

{"bond": "C-C", "radicals_formed": "N#Cc1ccc[c]n1 + N[C]=O", "enthalpy_of_homolysis_kcal_per_mol": 100.4}
{"bond": "C-N", "radicals_formed": "N#Cc1cccc([C]=O)n1 + [NH2] (amino radical)", "enthalpy_of_homolysis_kcal_per_mol": 106.2}
{"bond": "C-H", "radicals_formed": "N#Cc1c[c]cc(C(N)=O)n1 + [H] (hydrogen atom)", "enthalpy_of_homolysis_kcal_per_mol": 113.2}
{"bond": "C-H", "radicals_formed": "N#Cc1[c]ccc(C(N)=O)n1 + [H] (hydrogen atom)", "enthalpy_of_homolysis_kcal_per_mol": 115.2}
{"bond": "C-H", "radicals_formed": "N#Cc1cc[c]c(C(N)=O)n1 + [H] (hydrogen atom)", "enthalpy_of_homolysis_kcal_per_mol": 116.3}
{"bond": "N-H", "radicals_formed": "N#Cc1cccc(C([NH])=O)n1 + [H] (hydrogen atom)", "enthalpy_of_homolysis_kcal_per_mol": 117.3}
{"bond": "C-C", "radicals_formed": "[C]#N + NC(=O)c1ccc[c]n1", "enthalpy_of_homolysis_kcal_per_mol": 126.2}

N#Cc1cccc(C=O)n1:

{"bond": "C-C", "radicals_formed": "N#Cc1ccc[c]n1 + [CH]=O (formyl radical)", "enthalpy_of_homolysis_kcal_per_mol": 93.8}
{"bond": "C-H", "radicals_formed": "N#Cc1cccc([C]=O)n1 + [H] (hydrogen atom)", "enthalpy_of_homolysis_kcal_per_mol": 94.0}
{"bond": "C-H", "radicals_formed": "N#Cc1c[c]cc(C=O)n1 + [H] (hydrogen atom)", "enthalpy_of_homolysis_kcal_per_mol": 113.2}
{"bond": "C-H", "radicals_formed": "N#Cc1[c]ccc(C=O)n1 + [H] (hydrogen atom)", "enthalpy_of_homolysis_kcal_per_mol": 115.1}
{"bond": "C-H", "radicals_formed": "N#Cc1cc[c]c(C=O)n1 + [H] (hydrogen atom)", "enthalpy_of_homolysis_kcal_per_mol": 115.9}
{"bond": "C-C", "radicals_formed": "[C]#N + O=Cc1ccc[c]n1", "enthalpy_of_homolysis_kcal_per_mol": 125.6}